Computed positions (Å) and forces (meV/Å, ±9), distorted molecules. Atoms in the order of the SMILES, hydrogens last

# CN(C)/C=C/[C@@H]([SiH3])C=O

Energy above the relaxed shape: 1006 meV

Positions:
C1 -0.668 -2.757 1.306
N2 0.118 -1.886 0.455
C3 0.227 -2.343 -0.911
C4 -0.113 -0.531 0.633
C5 -0.114 0.419 -0.315
C6 -0.249 1.874 0.011
Si7 1.353 2.747 -0.146
C8 -1.059 2.648 -0.978
O9 -1.313 2.280 -2.101
H10 -0.236 -3.756 1.301
H11 -1.713 -2.827 0.979
H12 -0.651 -2.380 2.326
H13 -0.701 -2.187 -1.477
H14 0.462 -3.405 -0.910
H15 1.031 -1.811 -1.415
H16 -0.275 -0.255 1.669
H17 0.014 0.177 -1.361
H18 -0.677 2.035 1.006
H19 1.437 4.098 0.247
H20 2.200 2.299 -1.164
H21 2.189 2.037 1.240
H22 -1.397 3.642 -0.628

Forces:
C1 -7 -28 -6
N2 -55 114 -8
C3 2 -48 -19
C4 33 -4 33
C5 106 51 -105
C6 -1437 -212 -519
Si7 2525 -2239 4635
C8 -715 -304 -13
O9 38 63 -179
H10 -1 12 -1
H11 7 -1 3
H12 2 7 12
H13 -1 1 3
H14 -5 25 0
H15 8 10 -2
H16 25 8 7
H17 -10 -13 17
H18 300 147 -35
H19 -266 1481 -212
H20 542 -192 -1606
H21 -1131 1071 -2008
H22 40 54 3

# C=CC(=C)/C=C/CC#N

Energy above the relaxed shape: 3087 meV

Positions:
C1 0.391 0.948 -2.553
C2 1.035 0.055 -1.954
C3 1.094 -0.459 -0.552
C4 1.819 -1.517 -0.216
C5 0.025 0.195 0.353
C6 -0.618 -0.528 1.133
C7 -1.628 -0.101 2.008
C8 -1.826 1.450 2.029
N9 -1.789 2.593 1.877
H10 -0.407 1.340 -1.952
H11 0.525 1.334 -3.391
H12 1.956 -0.308 -2.724
H13 2.541 -2.033 -0.979
H14 1.830 -1.856 0.786
H15 -0.031 1.236 0.214
H16 -0.754 -1.658 1.003
H17 -1.468 -0.265 3.214
H18 -2.754 -0.417 1.903

Forces:
C1 -5202 809 6474
C2 7579 -4974 -614
C3 -2746 1314 -1286
C4 1961 -853 -1798
C5 5925 987 -4882
C6 -3565 -6220 1919
C7 -5047 3812 5908
C8 929 -2202 -563
N9 -248 518 153
H10 -676 766 -129
H11 1337 2774 -7335
H12 -2053 246 2504
H13 -1568 1123 1545
H14 42 -413 757
H15 -293 1201 464
H16 1274 1491 168
H17 35 -174 -2933
H18 2315 -205 -351

# O=C/C=C/[C@@H](O)F

Energy above the relaxed shape: 262 meV

Positions:
O1 -2.096 1.541 -2.108
C2 -1.065 1.457 -1.482
C3 -0.738 0.332 -0.594
C4 0.415 0.329 0.078
C5 0.842 -0.726 1.095
O6 0.027 -1.853 0.863
F7 2.153 -1.091 0.711
H8 -0.294 2.246 -1.548
H9 -1.453 -0.474 -0.512
H10 1.115 1.151 -0.022
H11 0.864 -0.403 2.046
H12 0.231 -2.483 1.557

Forces:
O1 -19 5 27
C2 99 -36 -105
C3 34 -133 37
C4 204 -28 1041
C5 -425 -1937 -5966
O6 537 898 869
F7 -453 383 712
H8 -16 -2 12
H9 -22 26 44
H10 -5 35 -66
H11 155 968 3386
H12 -89 -178 6

# Cc1ccc(-c2ccc(P(C)C)[nH]2)cc1

Energy above the relaxed shape: 2636 meV

Positions:
C1 5.110 1.376 2.102
C2 3.753 0.829 1.573
C3 3.080 -0.220 2.150
C4 1.854 -0.572 1.758
C5 1.185 0.168 0.828
C6 -0.273 -0.266 0.349
C7 -1.190 -0.961 1.126
C8 -2.254 -1.042 0.173
C9 -1.989 -0.415 -0.962
P10 -2.891 -0.061 -2.466
C11 -4.457 0.538 -1.821
C12 -3.432 -1.754 -2.896
N13 -0.656 0.161 -0.877
C14 1.881 1.231 0.292
C15 3.160 1.648 0.653
H16 5.079 2.020 2.854
H17 5.720 1.883 1.297
H18 5.753 0.403 2.317
H19 3.695 -0.809 2.865
H20 1.355 -1.504 2.187
H21 -1.029 -1.400 2.059
H22 -3.242 -1.529 0.427
H23 -4.324 1.500 -1.345
H24 -4.914 -0.122 -0.997
H25 -5.219 0.651 -2.618
H26 -4.063 -1.760 -3.694
H27 -2.438 -2.367 -3.144
H28 -3.865 -2.248 -1.983
H29 -0.232 0.554 -1.578
H30 1.283 1.856 -0.489
H31 3.656 2.516 0.146

Forces:
C1 1921 -5606 -4462
C2 2577 2972 1119
C3 3286 -759 1485
C4 -2586 -3098 1168
C5 -2408 -597 -1326
C6 5682 1960 2412
C7 327 1363 -4106
C8 -2834 -2205 3127
C9 1661 2182 -2560
P10 125 -340 -504
C11 -1837 -445 1303
C12 3892 -1792 2734
N13 -6412 -4945 5954
C14 -2244 2593 -2816
C15 -1109 -200 -1331
H16 -478 2341 3580
H17 -972 -529 539
H18 -1028 2146 208
H19 -883 299 -391
H20 775 1388 -547
H21 6 -370 1090
H22 1236 635 -623
H23 78 361 -48
H24 698 646 -1248
H25 504 -87 337
H26 -1812 -147 -2229
H27 -2190 1217 321
H28 171 409 -985
H29 3156 2575 -4294
H30 1249 -963 1329
H31 -556 -1002 763

# C=CCC1=CCC[C@@H]1C=C

Energy above the relaxed shape: 6692 meV

Positions:
C1 2.001 0.355 -2.154
C2 0.807 0.158 -2.202
C3 -0.151 1.009 -1.565
C4 -0.924 0.112 -0.361
C5 -2.120 -0.470 -0.330
C6 -2.380 -1.277 0.834
C7 -0.994 -0.860 1.728
C8 -0.027 -0.425 0.679
C9 0.997 0.823 1.444
C10 2.139 0.773 1.474
H11 2.786 -0.148 -2.803
H12 2.431 1.270 -1.732
H13 0.458 -0.748 -2.759
H14 0.110 1.823 -1.086
H15 -1.001 1.210 -2.076
H16 -2.859 -0.306 -0.876
H17 -2.322 -2.564 0.666
H18 -3.177 -1.015 1.402
H19 -1.434 -0.013 2.385
H20 -0.804 -1.828 2.281
H21 0.621 -1.074 0.427
H22 0.275 1.665 1.990
H23 2.742 -0.126 1.116
H24 2.643 1.594 2.102

Forces:
C1 11509 2214 -1304
C2 -8046 -3191 -1566
C3 -3797 -5489 2619
C4 2622 778 -2534
C5 4792 -317 3359
C6 5265 -4102 791
C7 -3605 -1896 836
C8 -2432 7491 4797
C9 -22042 284 -1101
C10 18868 -478 1979
H11 -1231 37 1143
H12 -276 -343 302
H13 -147 952 571
H14 2214 3988 2058
H15 -2222 860 -2539
H16 -5939 1661 -5439
H17 -457 3696 243
H18 -2695 407 1391
H19 1331 -1349 -828
H20 422 1562 -89
H21 4487 -4790 -2165
H22 1983 -2107 -1600
H23 -594 1596 277
H24 -12 -1465 -1201

# Cc1ccc([C@@H](Cl)CC(F)(F)F)cc1

Energy above the relaxed shape: 1672 meV

Positions:
C1 3.379 0.264 1.754
C2 2.186 0.423 0.913
C3 1.143 1.284 1.251
C4 -0.064 1.347 0.425
C5 -0.264 0.434 -0.679
C6 -1.456 0.500 -1.361
Cl7 -1.201 0.870 -3.102
C8 -2.273 -0.825 -1.278
C9 -2.864 -1.149 0.050
F10 -3.672 -2.112 -0.029
F11 -1.814 -1.487 0.921
F12 -3.532 0.005 0.581
C13 0.824 -0.398 -0.901
C14 1.939 -0.521 -0.166
H15 3.283 0.678 2.746
H16 4.157 0.982 1.218
H17 3.776 -0.705 1.759
H18 1.245 1.953 2.056
H19 -0.776 2.104 0.717
H20 -2.136 1.266 -1.147
H21 -1.686 -1.623 -1.593
H22 -3.149 -0.788 -1.956
H23 0.623 -1.153 -1.735
H24 2.766 -1.151 -0.349

Forces:
C1 1915 3450 -1468
C2 -2468 -1659 -475
C3 -1315 -712 -2781
C4 1854 -1150 209
C5 4474 3218 5420
C6 -3749 -2076 -2835
Cl7 187 -210 -717
C8 -1480 1850 -895
C9 2928 3418 1484
F10 -1846 -1847 471
F11 -2008 530 -628
F12 1186 -2366 -615
C13 -2211 -2899 -3215
C14 1397 2850 2510
H15 -210 -119 269
H16 -936 -1530 1199
H17 488 -1293 66
H18 30 712 900
H19 -392 -112 -201
H20 -432 1208 1187
H21 1053 -1484 -395
H22 542 240 165
H23 693 978 980
H24 298 -995 -638

# C[Si](C)(C)CCCOC(F)(F)F

Energy above the relaxed shape: 9611 meV

Positions:
C1 -0.813 -0.413 -3.271
Si2 -1.253 -0.103 -1.313
C3 -2.416 1.528 -1.213
C4 -2.238 -1.533 -0.698
C5 0.409 0.049 -0.737
C6 0.334 -0.100 0.930
C7 1.865 -0.032 1.300
O8 1.891 0.264 2.731
C9 2.765 0.376 3.637
F10 2.525 0.562 4.880
F11 3.488 1.299 3.302
F12 3.549 -0.799 3.374
H13 -0.427 0.465 -3.701
H14 -0.447 -1.308 -3.576
H15 -1.922 -0.368 -3.753
H16 -3.176 1.384 -1.485
H17 -1.625 2.358 -1.313
H18 -2.454 1.477 0.071
H19 -1.476 -2.538 -0.774
H20 -3.143 -1.791 -1.232
H21 -2.133 -1.478 0.329
H22 1.277 0.678 -1.006
H23 1.079 -1.092 -0.896
H24 -0.152 0.934 1.233
H25 -0.069 -0.762 1.520
H26 2.355 -0.871 1.409
H27 2.306 0.906 1.087

Forces:
C1 -6087 2362 1835
Si2 -1898 758 -5426
C3 23021 1761 11978
C4 3867 -3103 -1586
C5 3819 -5069 3978
C6 4503 7980 -3651
C7 -3783 4340 2837
O8 -7681 171 2485
C9 1509 -4894 -3219
F10 -1827 -1254 1623
F11 5790 6244 -1200
F12 466 -44 2091
H13 1221 883 -518
H14 1566 -2453 -707
H15 2090 -328 848
H16 -19053 -2475 -7585
H17 -2254 -714 -700
H18 -287 323 -3206
H19 -1893 2444 -455
H20 -284 214 565
H21 -1394 177 2413
H22 -1215 425 161
H23 -2363 2787 -368
H24 1140 -1898 -128
H25 -2642 -4358 1997
H26 2765 -4463 -1702
H27 905 184 -2360

# C=CCO/C=C/N(C)C

Energy above the relaxed shape: 9027 meV

Positions:
C1 -2.924 -1.486 -2.748
C2 -2.894 -0.423 -1.966
C3 -1.763 0.104 -1.026
O4 -0.672 -0.775 -1.000
C5 0.373 -0.595 -0.524
C6 0.496 0.616 0.486
N7 1.792 0.757 1.039
C8 1.621 1.280 2.464
C9 2.577 -0.228 0.797
H10 -3.816 -1.848 -3.235
H11 -2.103 -2.064 -2.700
H12 -3.784 0.159 -1.762
H13 -2.097 0.152 0.029
H14 -1.361 1.280 -1.312
H15 1.224 -1.444 -0.458
H16 -0.305 1.298 0.544
H17 2.406 1.735 2.903
H18 0.679 1.990 2.441
H19 1.202 0.728 2.881
H20 3.171 -0.264 -0.150
H21 3.707 0.357 1.703
H22 2.506 -1.281 1.325

Forces:
C1 -1783 1253 596
C2 305 1632 1896
C3 394 1825 -795
O4 -10884 -3673 -7340
C5 11599 5711 10192
C6 1537 -5977 -4287
N7 -5870 6245 2157
C8 5163 14253 -14087
C9 9323 -3742 3122
H10 30 254 -90
H11 2728 -2131 -498
H12 -137 152 -410
H13 -293 220 -487
H14 -1057 -3192 532
H15 -2373 1921 -622
H16 -186 994 306
H17 2756 1159 973
H18 2160 -185 -531
H19 -10005 -16297 12197
H20 -1082 -54 451
H21 -1899 -2006 -2202
H22 -425 1639 -1075